Computed electron affinities of radicals (gas phase, 298.15 K, ±0.02 eV)

| radical | anion | electron affinity (eV) |
| --- | --- | --- |
| C=CS(=O)(=O)CCC[NH] | C=CS(=O)(=O)CCC[NH-] | 1.501 |
| [CH2]C(=O)NCCS(=O)(=O)C=C | C=CS(=O)(=O)CCNC([CH2-])=O | 2.050 |
| C=CS(=O)(=O)[CH]CCN | C=CS(=O)(=O)[CH-]CCN | 2.180 |
| C=CS(=O)(=O)[CH]CN(C)C | C=CS(=O)(=O)[CH-]CN(C)C | 2.287 |
| C=CS(=O)(=O)[CH]CCCO | C=CS(=O)(=O)[CH-]CCCO | 2.298 |
| C=CS(=O)(=O)CC[CH]C(=O)O | C=CS(=O)(=O)CC[CH-]C(=O)O | 2.323 |
| C=CS(=O)(=O)[CH]CCC(=O)O | C=CS(=O)(=O)[CH-]CCC(=O)O | 2.515 |
| C=CS(=O)(=O)[CH]CNC(C)=O | C=CS(=O)(=O)[CH-]CNC(C)=O | 2.644 |
| C=CS(=O)(=O)CCCC[O] | C=CS(=O)(=O)CCCC[O-] | 2.654 |
| C=CS(=O)(=O)[CH]CF | C=CS(=O)(=O)[CH-]CF | 2.763 |
| C=CS(=O)(=O)CC[N]C(C)=O | C=CS(=O)(=O)CC[N-]C(C)=O | 3.343 |
| C=CS(=O)(=O)CCCC([O])=O | C=CS(=O)(=O)CCCC(=O)[O-] | 3.930 |